# Calculated enthalpies of homolysis of O=Cc1nc2ccc(-c3ccccc3)cc2[nH]1 (isolated molecules, 298.15 K, ±0.6 kcal/mol)

bond	radicals formed	enthalpy of homolysis (kcal/mol)
C-C	O=Cc1nc2cc[c]cc2[nH]1 + [c]1ccccc1	118.4
C-H	O=Cc1nc2[c]cc(-c3ccccc3)cc2[nH]1 + [H]	114.8
C-H	O=Cc1nc2ccc(-c3ccccc3)[c]c2[nH]1 + [H]	113.9
C-H	O=Cc1nc2ccc(-c3cc[c]cc3)cc2[nH]1 + [H]	113.0
C-H	O=Cc1nc2c[c]c(-c3ccccc3)cc2[nH]1 + [H]	113.0
C-H	O=Cc1nc2ccc(-c3c[c]ccc3)cc2[nH]1 + [H]	112.6
C-H	O=Cc1nc2ccc(-c3[c]cccc3)cc2[nH]1 + [H]	112.4
N-H	O=CC1=Nc2ccc(-c3ccccc3)cc2[N]1 + [H]	105.1
C-C	[CH]=O + [c]1nc2ccc(-c3ccccc3)cc2[nH]1	104.0
C-H	O=[C]c1nc2ccc(-c3ccccc3)cc2[nH]1 + [H]	94.6